Calculated isomers (isolated molecules, 298.15 K, ±0.3 kcal/mol)

C12H14O:

isomer                      relative enthalpy (kcal/mol)
O[C@@H]1CCC=C1Cc1ccccc1     0.0
COc1ccc(C2=CCCC2)cc1        6.8
COC1=CCC[C@@H]1c1ccccc1     8.2
CO[C@@H]1CCC=C1c1ccccc1     9.1
COc1ccc([C@@H]2C=CCC2)cc1   10.8
C=C(C)C1=CCC[C@@H]1c1ccco1  21.1
C=CC[C@@H]1CCC=C1c1ccco1    24.7
C=C(C)/C(=C/c1ccco1)C1CC1   44.2

C14H17F3N4OS:

isomer                                                      relative enthalpy (kcal/mol)
N#CN1C[C@@H]2NCC[C@@H]([C@@H](Cc3cncs3)OC(F)(F)F)C[C@@H]21  0.0
N#CN1C[C@@H]2NCC[C@@H]([C@H](Cc3cncs3)OC(F)(F)F)C[C@@H]21   1.7
N#CN1C[C@@H]2NCC[C@@H]([C@H](Cc3cncs3)OC(F)(F)F)C[C@H]21    4.6
N#CN1C[C@@H]2NCC[C@@H]([C@@H](Cc3cncs3)OC(F)(F)F)C[C@H]21   4.9

C15H21F3N2OSi:

isomer                                                  relative enthalpy (kcal/mol)
C[Si](C)(C)[C@@]1(C(F)F)CCC[C@H](C#CCc2ncno2)[C@H]1F    0.0
C[Si](C)(C)[C@@]1(C(F)F)CCC[C@@H](C#CCc2ncno2)[C@@H]1F  0.0
C[Si](C)(C)[C@@]1(C(F)F)CCC[C@@H](C#CCc2ncno2)[C@H]1F   0.2
C[Si](C)(C)[C@@]1(C(F)F)CCC[C@H](C#CCc2ncno2)[C@@H]1F   1.4